Reaction enthalpies from bond strengths (computed, isolated molecules, 298.15 K, bond dissociation enthalpies in kJ/mol, from a machine-learned potential, ±2 kJ/mol)

CC(=O)OC=CB(O)O + F -> OB(O)C=CF + CC(=O)O; broken C-O in CC(=O)OC=CB(O)O 423, F-H in F 570; formed C-F in OB(O)C=CF 523, O-H in CC(=O)O 457; ΔH 993 - 980 = 13 kJ/mol